Calculated positions (bohr), relaxed positions (bohr), forces (hartree/bohr, ±0.00018) and work on the way back, half of force times distance (hartree), distorted molecules. Atoms in the order of the SMILES, hydrogens last

CC(C)/C(CC(F)F)=N/O

21
positions, relaxed positions, forces, work
C 1.267 -0.093 -3.335 1.555 -0.092 -3.495 0.2581 0.1056 -0.0141 0.0383
C 2.384 -1.034 -0.660 2.283 -0.770 -0.787 -0.0466 0.3164 -0.1060 0.0508
C 2.387 -3.350 -0.625 2.294 -3.635 -0.412 -0.0047 -0.4117 0.0112 0.0601
C 0.698 0.298 0.961 0.580 0.474 1.121 -0.0771 0.0102 0.0946 0.0130
C -2.140 -0.370 1.340 -2.215 -0.047 1.152 0.0539 0.1015 -0.0955 0.0233
C -3.978 2.226 0.187 -3.795 2.219 0.443 0.1267 0.0068 0.0707 0.0206
F -3.317 3.056 -2.245 -3.296 2.927 -1.981 -0.0295 -0.0206 0.0382 0.0061
F -6.134 1.228 0.616 -6.278 1.559 0.523 -0.0664 -0.0023 -0.0253 0.0056
N 1.691 1.877 2.460 1.677 1.889 2.746 0.0467 0.0355 0.0469 0.0066
O 0.154 2.978 4.535 -0.062 2.889 4.501 -0.1189 -0.1091 -0.1507 0.0203
H 1.614 2.323 -4.081 1.587 1.941 -3.796 -0.0163 -0.0729 0.0369 0.0194
H 2.986 -0.944 -4.636 2.880 -0.972 -4.803 -0.0493 0.0150 0.0192 0.0008
H -0.270 -0.651 -3.923 -0.334 -0.772 -3.956 -0.1618 -0.0611 -0.0516 0.0097
H 4.194 -0.257 -0.578 4.175 -0.051 -0.402 0.0288 0.0191 0.0072 0.0023
H 0.536 -4.675 -0.748 0.441 -4.449 -0.797 0.0293 0.0425 -0.0069 0.0036
H 2.888 -3.906 1.241 2.834 -4.132 1.511 0.0118 -0.0149 0.0248 0.0047
H 3.830 -4.704 -1.796 3.635 -4.506 -1.707 -0.0300 0.0470 0.0165 0.0083
H -2.763 -0.400 3.129 -2.780 -0.614 3.049 -0.0219 -0.0160 0.0591 -0.0005
H -2.751 -1.305 -0.213 -2.688 -1.560 -0.158 -0.0215 -0.0625 -0.0269 0.0066
H -3.438 3.642 1.763 -3.515 3.848 1.654 -0.0180 -0.0046 -0.0418 0.0025
H 0.939 3.801 5.675 1.017 3.855 5.593 0.1065 0.0761 0.0933 0.0024

Sum of the work: 0.3046 hartree. Energy above the relaxed shape: 0.3005 hartree

C=C[C@@H](N/C=C\P(C)C)[C@H]1CO1

28
positions, relaxed positions, forces, work
C 4.710 4.259 2.097 4.785 4.508 2.188 -0.0483 0.0214 0.0261 0.0020
C 2.333 4.142 1.046 2.467 4.195 1.262 0.0851 0.0071 -0.0078 0.0050
C 2.117 3.319 -1.783 1.926 3.222 -1.354 -0.1547 0.0656 0.1233 0.0380
N 0.666 0.963 -1.475 0.531 0.860 -1.329 -0.0861 0.0020 0.0396 0.0086
C 1.803 -1.066 -0.350 1.746 -1.285 -0.482 -0.1476 -0.0801 0.0227 0.0115
C 0.628 -3.460 0.507 0.656 -3.302 0.620 -0.0431 0.2164 -0.0437 0.0140
P -2.499 -3.568 1.317 -2.658 -3.412 1.395 -0.0404 0.0113 0.0252 0.0051
C -2.294 -4.876 4.623 -2.467 -4.814 4.566 -0.1830 0.1267 0.0034 0.0197
C -3.453 -6.465 -0.291 -3.625 -6.239 -0.379 -0.0826 0.1029 -0.0320 0.0201
C 0.424 5.514 -3.076 0.466 5.174 -2.840 -0.1448 -0.5903 -0.0054 0.0967
C -1.229 4.450 -4.951 -1.297 4.502 -4.851 -0.0118 0.0050 0.0518 0.0031
O -2.255 5.310 -2.276 -2.197 5.212 -2.390 0.0362 -0.0218 -0.0461 0.0047
H 5.209 4.939 4.036 5.097 5.188 4.086 -0.0169 -0.0106 -0.0160 -0.0008
H 6.329 3.989 1.032 6.441 4.086 1.059 0.0269 -0.0104 -0.0255 0.0007
H 0.732 4.609 2.187 0.821 4.611 2.412 -0.0130 -0.0012 -0.0042 -0.0011
H 3.604 2.591 -2.478 3.724 2.891 -2.323 0.1235 -0.0223 -0.0603 -0.0006
H -1.122 1.212 -0.367 -1.273 1.046 -0.715 0.0428 0.0011 -0.0436 0.0043
H 3.514 -1.351 -0.749 3.759 -1.293 -0.864 0.1457 -0.0113 -0.0289 0.0192
H 1.677 -4.844 0.705 1.857 -4.912 1.035 0.1106 -0.1300 0.0216 0.0179
H -1.328 -6.288 4.385 -1.287 -6.504 4.577 0.0987 -0.1648 -0.0106 0.0188
H -1.690 -3.750 6.096 -1.677 -3.438 5.876 0.0232 0.0323 0.0211 0.0029
H -4.546 -5.235 5.384 -4.357 -5.312 5.215 0.0630 -0.0021 -0.0279 0.0084
H -2.227 -7.854 -0.262 -2.384 -7.838 0.006 0.0504 -0.0781 0.0053 -0.0039
H -3.865 -5.783 -2.239 -3.580 -5.828 -2.394 0.0233 -0.0048 0.0005 0.0034
H -5.482 -6.636 0.015 -5.554 -6.747 0.134 0.0025 -0.0240 0.0226 0.0026
H 0.832 6.918 -2.945 1.330 7.033 -2.876 0.1663 0.5175 0.0326 0.0723
H -1.578 5.874 -6.165 -1.694 5.865 -6.323 -0.0311 0.0325 -0.0526 0.0058
H -1.433 2.459 -5.448 -1.557 2.529 -5.314 0.0052 0.0099 0.0087 0.0006

Sum of the work: 0.3791 hartree. Energy above the relaxed shape: 0.3406 hartree

N#Cc1ccc(C[SiH2]Br)cc1

19
positions, relaxed positions, forces, work
N -5.747 -0.598 7.551 -5.652 -0.441 7.423 0.0966 0.0147 -0.1256 0.0138
C -4.318 -0.432 5.644 -4.381 -0.494 5.640 -0.1137 -0.0195 0.1482 0.0039
C -2.891 -0.559 3.443 -2.813 -0.569 3.433 0.0522 0.0009 -0.0138 0.0021
C -3.805 0.464 1.189 -3.742 0.298 1.123 0.0007 -0.0306 0.0128 0.0021
C -2.250 0.191 -0.904 -2.218 0.209 -1.006 -0.0024 0.0080 -0.0358 0.0019
C 0.187 -0.854 -0.835 0.239 -0.750 -0.881 0.0095 0.0162 0.0138 0.0008
C 1.918 -0.716 -3.112 1.904 -0.770 -3.176 0.0133 0.0080 0.0393 -0.0016
Si 3.717 2.444 -3.204 3.677 2.283 -3.357 -0.0299 -0.0233 -0.0338 0.0051
Br 6.121 2.306 -6.681 6.138 2.281 -6.734 -0.0024 0.0023 0.0077 -0.0003
C 1.198 -1.644 1.564 1.149 -1.594 1.450 -0.0214 0.0161 -0.0588 0.0043
C -0.286 -1.533 3.584 -0.356 -1.515 3.594 -0.0522 0.0095 0.0511 0.0022
H -5.807 0.950 1.089 -5.644 1.028 1.008 0.0102 0.0074 -0.0028 0.0012
H -3.036 0.851 -2.754 -2.947 0.876 -2.797 0.0118 -0.0071 0.0168 0.0001
H 0.856 -0.884 -4.747 0.793 -0.991 -4.898 -0.0197 -0.0034 -0.0360 0.0035
H 3.239 -2.289 -3.016 3.260 -2.321 -3.099 0.0041 0.0010 -0.0029 0.0001
H 1.805 4.477 -3.590 1.901 4.409 -3.574 0.0083 -0.0020 0.0054 0.0005
H 5.214 2.484 -1.021 5.288 2.590 -1.110 0.0173 0.0086 0.0231 0.0001
H 3.061 -2.275 1.701 3.049 -2.337 1.580 0.0269 -0.0105 0.0004 0.0001
H 0.462 -2.136 5.429 0.355 -2.188 5.385 -0.0092 0.0037 -0.0091 0.0006

Sum of the work: 0.0405 hartree. Energy above the relaxed shape: 0.0422 hartree

N[C@@H](O)CCO

15
positions, relaxed positions, forces, work
N -0.848 -2.213 -1.862 -1.055 -1.827 -2.164 -0.0812 -0.0969 -0.4640 0.0598
C -1.283 -1.327 -0.002 -1.357 -1.061 0.425 -0.1087 0.2774 0.5009 0.1479
O -1.749 -3.159 1.765 -1.841 -3.254 1.919 -0.0241 -0.0798 0.1117 0.0135
C 0.899 0.137 1.319 0.971 0.345 1.342 0.0400 0.0868 0.0216 0.0107
C 1.437 2.821 0.236 1.422 2.806 -0.077 -0.0120 -0.0346 -0.0912 0.0146
O 2.413 2.543 -2.464 2.168 2.428 -2.611 -0.0693 -0.0681 -0.0283 0.0145
H -2.578 -2.777 -2.764 -2.653 -2.678 -2.779 0.0487 -0.0033 0.0058 -0.0020
H 0.514 -3.184 -2.044 0.347 -3.128 -2.269 0.1178 -0.0915 -0.0229 -0.0098
H -3.125 -0.115 0.529 -2.997 0.198 0.508 0.0323 -0.0048 -0.0459 0.0018
H -1.839 -2.583 3.608 -1.991 -2.756 3.656 0.0028 -0.0088 -0.0526 -0.0007
H 2.656 -0.885 0.947 2.616 -0.887 1.155 -0.0002 -0.0038 0.0099 0.0010
H 0.969 1.080 3.463 0.731 0.767 3.349 -0.0203 -0.0531 -0.0388 0.0129
H 3.049 3.820 0.896 2.936 3.861 0.829 0.0039 0.0086 0.0247 -0.0009
H -0.296 3.927 -0.098 -0.290 3.973 0.018 0.0068 0.0010 0.0196 0.0012
H 0.811 0.799 -3.562 0.990 1.214 -3.303 0.0635 0.0710 0.0495 0.0268

Sum of the work: 0.2913 hartree. Energy above the relaxed shape: 0.2827 hartree

C[S@@](=O)c1ccc(Oc2ccccc2)cc1

28
positions, relaxed positions, forces, work
C 4.578 4.085 6.649 4.506 4.031 6.708 0.0277 0.0159 0.0863 0.0011
S 3.103 6.151 4.808 2.797 6.254 4.781 -0.0759 0.0508 -0.0547 0.0150
O 4.583 7.220 2.653 4.648 7.271 2.945 0.0130 -0.0129 0.0229 0.0034
C 1.034 3.925 3.212 0.937 3.957 3.143 0.0713 0.0337 -0.0733 -0.0004
C 1.486 3.478 0.566 1.583 3.348 0.678 0.0410 -0.0294 -0.0566 0.0007
C 0.036 1.616 -0.819 0.150 1.588 -0.650 -0.0145 0.0491 0.1358 0.0100
C -2.117 0.551 0.894 -1.917 0.463 0.521 0.1040 -0.0513 -0.2747 0.0639
O -3.360 -1.480 -0.725 -3.492 -1.203 -0.679 -0.0846 0.0898 0.1171 0.0207
C -2.763 -2.617 -2.785 -2.541 -2.678 -2.607 0.1144 -0.0384 0.0382 0.0173
C -0.412 -4.003 -2.126 -0.328 -4.064 -2.317 0.0361 -0.0598 -0.0431 0.0075
C 0.465 -5.721 -4.052 0.461 -5.633 -4.269 -0.0752 0.1177 0.0461 0.0003
C -0.714 -5.586 -6.351 -0.955 -5.833 -6.477 0.0746 -0.0904 -0.0138 0.0030
C -2.941 -4.761 -6.641 -3.171 -4.446 -6.730 -0.1567 0.1111 -0.0374 0.0372
C -4.063 -2.881 -4.952 -3.970 -2.855 -4.797 0.0255 -0.0366 -0.0006 0.0007
C -2.753 1.262 3.058 -2.585 1.102 2.987 0.1560 0.1277 0.0085 0.0026
C -0.912 2.890 4.184 -1.165 2.872 4.293 -0.1375 -0.0091 0.1356 0.0249
H 5.744 3.022 5.625 5.540 2.771 5.455 0.0515 -0.0481 -0.0442 0.0045
H 3.471 2.805 7.863 3.180 2.984 7.883 -0.0055 0.0158 -0.0069 0.0021
H 5.809 5.390 7.839 5.797 5.119 7.878 -0.0131 -0.0221 -0.0067 0.0029
H 3.399 4.292 -0.431 3.188 4.279 -0.180 -0.0550 -0.0156 0.0296 0.0096
H 0.585 1.005 -2.600 0.630 1.109 -2.576 -0.0004 -0.0111 -0.0281 -0.0009
H 0.794 -4.121 -0.212 0.750 -3.912 -0.589 -0.0439 0.0151 -0.0420 0.0105
H 1.908 -6.835 -3.965 2.179 -6.716 -4.053 0.0901 -0.0632 0.0184 0.0076
H -0.136 -6.973 -7.721 -0.334 -7.065 -7.982 0.0099 0.0003 -0.0087 0.0001
H -4.105 -4.870 -8.399 -4.284 -4.594 -8.438 0.0190 -0.0109 0.0119 -0.0034
H -5.850 -1.993 -4.991 -5.685 -1.760 -4.954 -0.0170 0.0042 -0.0142 -0.0012
H -4.053 0.243 3.402 -4.222 0.218 3.826 -0.1847 -0.1150 0.0983 0.0379
H -1.690 3.587 6.229 -1.695 3.401 6.199 0.0299 -0.0174 -0.0438 0.0022

Sum of the work: 0.2799 hartree. Energy above the relaxed shape: 0.2836 hartree